Relaxed molecules, calculated positions (nm). Atoms in the order of the SMILES, hydrogens last

Positions:
O1 0.1752 -0.0614 -0.1238
C2 0.1191 0.0376 -0.0836
C3 0.1524 0.1766 -0.1290
Br4 0.0091 0.2290 -0.2493
C5 0.0078 0.0253 0.0216
O6 -0.0227 0.1211 0.0881
C7 -0.0508 -0.1129 0.0354
C8 -0.1548 -0.1245 0.1436
F9 -0.1052 -0.0954 0.2639
F10 -0.2593 -0.0448 0.1216
F11 -0.2009 -0.2502 0.1489
H12 0.2450 0.1775 -0.1852
H13 0.1516 0.2478 -0.0472
H14 0.0292 -0.1841 0.0549
H15 -0.0958 -0.1418 -0.0597

SMILES: O=C(CBr)C(=O)CC(F)(F)F

---

Positions:
C1 0.1236 -0.1080 -0.2446
S2 0.0094 -0.2407 -0.2069
O3 0.0719 -0.3209 -0.0986
C4 -0.1172 -0.1390 -0.1234
N5 -0.0667 -0.0765 -0.0055
C6 -0.0371 0.0556 -0.0037
O7 -0.0571 0.1312 -0.0967
C8 0.0274 0.1027 0.1273
N9 0.0092 0.0061 0.2336
C10 -0.0229 0.2419 0.1649
F11 -0.1561 0.2427 0.1779
F12 0.0116 0.3357 0.0782
F13 0.0283 0.2772 0.2840
H14 0.1568 -0.0631 -0.1512
H15 0.2079 -0.1537 -0.2958
H16 0.0752 -0.0343 -0.3083
H17 -0.1536 -0.0632 -0.1924
H18 -0.1966 -0.2093 -0.0988
H19 -0.0347 -0.1328 0.0719
H20 0.1342 0.1134 0.1075
H21 0.0717 0.0253 0.3105
H22 -0.0854 0.0100 0.2697

SMILES: C[S@@](=O)CNC(=O)[C@H](N)C(F)(F)F

---

Positions:
C1 0.2866 -0.1508 -0.2505
C2 0.1916 -0.1010 -0.1697
C3 0.0460 -0.1220 -0.2002
C4 0.2326 -0.0251 -0.0519
C5 0.1578 0.0282 0.0457
O6 0.0217 0.0235 0.0505
C7 -0.0324 0.0532 0.1796
C8 -0.1804 0.0700 0.1673
C9 -0.2641 0.0054 0.2485
C10 -0.2284 0.1649 0.0610
O11 -0.2226 0.1081 -0.0689
H12 0.2608 -0.2080 -0.3386
H13 0.3916 -0.1353 -0.2298
H14 -0.0031 -0.0268 -0.2209
H15 0.0347 -0.1854 -0.2877
H16 -0.0060 -0.1678 -0.1163
H17 0.3390 -0.0089 -0.0405
H18 0.2045 0.0816 0.1277
H19 0.0129 0.1464 0.2155
H20 -0.0074 -0.0269 0.2494
H21 -0.3708 0.0216 0.2424
H22 -0.2283 -0.0645 0.3228
H23 -0.1695 0.2573 0.0651
H24 -0.3327 0.1907 0.0786
H25 -0.1340 0.0719 -0.0789

SMILES: C=C(C)/C=C\OCC(=C)CO

---

Positions:
C1 0.2479 -0.0553 -0.1921
N2 0.1665 -0.0886 -0.0761
C3 0.2146 -0.2097 -0.0112
C4 0.1519 0.0192 0.0174
O5 0.2804 0.0521 0.0728
C6 0.0920 0.1429 -0.0433
C7 -0.0369 0.1790 -0.0388
C8 -0.1496 0.1022 0.0161
C9 -0.2568 0.1712 0.0738
C10 -0.3646 0.1028 0.1281
C11 -0.3682 -0.0363 0.1239
C12 -0.2636 -0.1059 0.0643
C13 -0.1550 -0.0375 0.0104
H14 0.3516 -0.0319 -0.1655
H15 0.2048 0.0298 -0.2443
H16 0.2478 -0.1402 -0.2600
H17 0.2088 -0.2923 -0.0818
H18 0.1508 -0.2326 0.0741
H19 0.3179 -0.2006 0.0242
H20 0.0873 -0.0173 0.0977
H21 0.2674 0.1183 0.1411
H22 0.1635 0.2114 -0.0874
H23 -0.0626 0.2770 -0.0779
H24 -0.2546 0.2794 0.0766
H25 -0.4462 0.1578 0.1730
H26 -0.4524 -0.0898 0.1653
H27 -0.2668 -0.2138 0.0586
H28 -0.0757 -0.0916 -0.0394

SMILES: CN(C)[C@@H](O)/C=C\c1ccccc1

---

Positions:
C1 -0.2935 -0.1486 -0.0602
O2 -0.3295 -0.1538 0.0763
C3 -0.2922 -0.0368 0.1454
C4 -0.1468 -0.0179 0.1531
C5 -0.0269 -0.0044 0.1571
C6 0.1184 0.0127 0.1577
C7 0.1709 0.0462 0.0202
C8 0.1904 0.1778 -0.0197
C9 0.2371 0.2034 -0.1481
N10 0.2649 0.1081 -0.2374
C11 0.2457 -0.0182 -0.1982
C12 0.1995 -0.0538 -0.0722
H13 -0.1852 -0.1423 -0.0726
H14 -0.3399 -0.0626 -0.1095
H15 -0.3301 -0.2401 -0.1059
H16 -0.3373 0.0512 0.0981
H17 -0.3334 -0.0462 0.2457
H18 0.1450 0.0922 0.2275
H19 0.1653 -0.0789 0.1938
H20 0.1698 0.2597 0.0478
H21 0.2532 0.3053 -0.1808
H22 0.2686 -0.0946 -0.2714
H23 0.1860 -0.1581 -0.0469

SMILES: COCC#CCc1ccncc1

---

Positions:
C1 0.3576 0.0967 0.2008
C2 0.2723 0.0230 0.1082
C3 0.2019 -0.0369 0.0308
C4 0.1138 -0.1075 -0.0615
C5 -0.0350 -0.0809 -0.0336
O6 -0.1015 -0.1651 -0.1250
C7 -0.2432 -0.1631 -0.1143
O8 -0.0720 -0.1086 0.0985
C9 -0.0363 -0.2378 0.1451
C10 -0.0678 0.0651 -0.0579
C11 -0.0760 0.1134 -0.1881
C12 -0.1018 0.2483 -0.2085
N13 -0.1192 0.3363 -0.1095
C14 -0.1108 0.2887 0.0149
C15 -0.0854 0.1556 0.0460
H16 0.3709 0.0417 0.2937
H17 0.3137 0.1935 0.2245
H18 0.4558 0.1139 0.1572
H19 0.1305 -0.2151 -0.0567
H20 0.1336 -0.0769 -0.1641
H21 -0.2757 -0.1979 -0.0163
H22 -0.2800 -0.2300 -0.1914
H23 -0.2828 -0.0628 -0.1312
H24 -0.0894 -0.2517 0.2389
H25 -0.0666 -0.3152 0.0744
H26 0.0710 -0.2446 0.1634
H27 -0.0638 0.0466 -0.2724
H28 -0.1090 0.2878 -0.3090
H29 -0.1252 0.3609 0.0943
H30 -0.0795 0.1227 0.1486

SMILES: CC#CCC(OC)(OC)c1ccncc1

---

Positions:
C1 -0.2838 -0.1640 -0.0227
C2 -0.1674 -0.1602 -0.0872
C3 -0.0901 -0.0355 -0.1137
C4 -0.0596 -0.0120 -0.2613
O5 0.0570 0.0716 -0.2637
C6 0.1253 0.0600 -0.1470
O7 0.2281 0.1182 -0.1282
C8 0.0509 -0.0344 -0.0538
C9 0.0558 0.0022 0.0930
C10 0.1906 0.0114 0.1681
C11 0.1307 0.1282 0.2496
C12 0.0263 0.1474 0.1373
H13 -0.3303 -0.0736 0.0144
H14 -0.3354 -0.2574 -0.0053
H15 -0.1229 -0.2525 -0.1231
H16 -0.1447 0.0507 -0.0745
H17 -0.1387 0.0396 -0.3147
H18 -0.0365 -0.1057 -0.3125
H19 0.0967 -0.1332 -0.0682
H20 -0.0107 -0.0660 0.1467
H21 0.2693 0.0463 0.1018
H22 0.2238 -0.0771 0.2221
H23 0.0837 0.0928 0.3412
H24 0.1957 0.2121 0.2728
H25 0.0618 0.2189 0.0631
H26 -0.0758 0.1722 0.1659

SMILES: C=C[C@@H]1COC(=O)[C@H]1C1CCC1

---

Positions:
C1 0.0263 -0.3809 -0.2415
S2 0.1247 -0.3333 -0.0992
O3 0.2320 -0.2442 -0.1486
C4 -0.0030 -0.2268 -0.0289
O5 -0.0481 -0.1192 -0.1110
C6 0.0327 -0.0899 0.0029
O7 -0.0296 -0.0318 0.1099
C8 -0.0315 0.1063 0.1100
C9 -0.0134 0.1821 -0.0049
C10 -0.0177 0.3210 0.0048
C11 -0.0411 0.3829 0.1269
C12 -0.0602 0.3051 0.2408
C13 -0.0552 0.1668 0.2330
H14 0.0896 -0.4437 -0.3036
H15 -0.0024 -0.2903 -0.2943
H16 -0.0608 -0.4367 -0.2078
H17 -0.0791 -0.2782 0.0288
H18 0.1312 -0.0519 -0.0217
H19 0.0018 0.1346 -0.1008
H20 -0.0037 0.3805 -0.0842
H21 -0.0448 0.4906 0.1333
H22 -0.0786 0.3523 0.3362
H23 -0.0690 0.1045 0.3202

SMILES: C[S@@](=O)[C@@H]1O[C@H]1Oc1ccccc1